Vibrations, computed (gas phase, harmonic)

CC(C)c1ccccc1NCB(O)O, C10H16BNO2:

Frequencies (harmonic, cm-1): 38, 54, 65, 84, 121, 160, 182, 232, 262, 273, 290, 315, 326, 377, 427, 445, 469, 497, 524, 554, 574, 592, 603, 666, 686, 735, 759, 765, 787, 829, 867, 912, 920, 938, 950, 976, 988, 1025, 1054, 1062, 1083, 1098, 1121, 1146, 1177, 1184, 1226, 1236, 1272, 1284, 1322, 1344, 1355, 1392, 1396, 1406, 1423, 1457, 1469, 1482, 1490, 1494, 1507, 1510, 1522, 1544, 1633, 1655, 3007, 3019, 3027, 3037, 3069, 3100, 3106, 3111, 3120, 3183, 3193, 3202, 3211, 3612, 3788, 3856
Zero-point energy: 160.5 kcal/mol
Entropy at 298.15 K (vibrations below 60 cm^-1 counted as 60): 494.2 J/(mol K)
Rotational constants (GHz): 1.063, 0.429, 0.351

C=C/C=C(\C=O)C(=O)OC, C7H8O3:

Frequencies (harmonic, cm-1): 34, 71, 113, 135, 136, 162, 214, 220, 310, 363, 387, 396, 430, 533, 658, 775, 794, 899, 957, 966, 976, 1011, 1032, 1052, 1102, 1186, 1214, 1225, 1306, 1313, 1369, 1438, 1456, 1481, 1496, 1508, 1619, 1663, 1747, 1767, 3022, 3068, 3147, 3152, 3172, 3182, 3231, 3251
Zero-point energy: 86.8 kcal/mol
Entropy at 298.15 K (vibrations below 60 cm^-1 counted as 60): 429.3 J/(mol K)
Rotational constants (GHz): 1.982, 0.874, 0.609

OCC[C@@H]1CC[C@@H](CCO)CC1, C10H20O2:

Frequencies (harmonic, cm-1): 36, 46, 69, 95, 116, 159, 208, 227, 247, 260, 266, 286, 340, 352, 412, 444, 464, 468, 535, 605, 774, 788, 798, 833, 900, 912, 928, 956, 982, 1012, 1027, 1049, 1064, 1073, 1082, 1094, 1106, 1124, 1139, 1158, 1182, 1205, 1232, 1237, 1257, 1267, 1283, 1286, 1312, 1314, 1326, 1334, 1345, 1353, 1371, 1387, 1392, 1401, 1408, 1416, 1456, 1461, 1476, 1484, 1488, 1493, 1498, 1505, 1533, 1533, 2983, 2998, 2999, 3000, 3008, 3010, 3013, 3020, 3031, 3032, 3042, 3045, 3060, 3064, 3073, 3073, 3075, 3082, 3857, 3858
Zero-point energy: 184.4 kcal/mol
Entropy at 298.15 K (vibrations below 60 cm^-1 counted as 60): 481.7 J/(mol K)
Rotational constants (GHz): 2.782, 0.325, 0.311

OC#CCC1CCC1, C7H10O:

Frequencies (harmonic, cm-1): 68, 75, 79, 160, 230, 296, 300, 371, 407, 539, 632, 737, 776, 786, 873, 913, 937, 969, 978, 1076, 1089, 1148, 1196, 1224, 1247, 1253, 1261, 1268, 1276, 1295, 1318, 1348, 1398, 1476, 1482, 1491, 1519, 2364, 3031, 3053, 3058, 3061, 3066, 3071, 3113, 3119, 3132, 3821
Zero-point energy: 96.3 kcal/mol
Entropy at 298.15 K (vibrations below 60 cm^-1 counted as 60): 389.4 J/(mol K)
Rotational constants (GHz): 3.849, 1.089, 0.986

CCN1C[C@H](SC)CC1=O, C7H13NOS:

Frequencies (harmonic, cm-1): 43, 54, 71, 117, 144, 178, 188, 210, 276, 321, 346, 396, 487, 531, 598, 656, 738, 760, 797, 836, 928, 952, 965, 977, 983, 1048, 1059, 1101, 1119, 1159, 1182, 1220, 1263, 1273, 1278, 1328, 1344, 1360, 1370, 1396, 1417, 1468, 1473, 1479, 1490, 1491, 1503, 1510, 1537, 1768, 3003, 3044, 3044, 3052, 3053, 3060, 3089, 3111, 3127, 3131, 3135, 3136, 3149
Zero-point energy: 123.4 kcal/mol
Entropy at 298.15 K (vibrations below 60 cm^-1 counted as 60): 445.2 J/(mol K)
Rotational constants (GHz): 2.333, 0.628, 0.532

F[C@H](C#C[C@H]1COCC[C@@H]2CCN[C@H]21)Oc1cscn1, C14H17FN2O2S:

Frequencies (harmonic, cm-1): 2, 21, 23, 35, 53, 72, 96, 125, 153, 178, 203, 248, 258, 268, 306, 314, 349, 392, 424, 445, 474, 499, 510, 541, 556, 607, 613, 634, 649, 663, 680, 721, 732, 791, 822, 831, 859, 870, 876, 894, 914, 918, 949, 967, 971, 995, 1018, 1032, 1048, 1063, 1073, 1084, 1090, 1134, 1144, 1149, 1179, 1187, 1207, 1219, 1241, 1252, 1274, 1275, 1297, 1309, 1324, 1335, 1341, 1351, 1355, 1366, 1372, 1386, 1395, 1398, 1405, 1410, 1427, 1448, 1482, 1486, 1498, 1499, 1513, 1515, 1579, 2318, 3000, 3018, 3022, 3026, 3040, 3043, 3053, 3064, 3069, 3095, 3098, 3098, 3120, 3124, 3241, 3279, 3477
Zero-point energy: 188.5 kcal/mol
Entropy at 298.15 K (vibrations below 60 cm^-1 counted as 60): 580.5 J/(mol K)
Rotational constants (GHz): 0.631, 0.120, 0.115